Distorted molecules, calculated positions (Å), displacements from the relaxed shape (Å), forces (eV/Å, ±0.009) and work on the way back, half of force times distance (eV). Atoms in the order of the SMILES, hydrogens last

## CC(=O)C/C=C/CO[N+](=O)[O-]

atom x y z dx dy dz Fx Fy Fz work
C1 -2.62 -1.74 2.05 0.00 0.00 0.00 0.01 -0.02 0.02 0.00
C2 -1.49 -1.63 1.05 0.00 0.00 0.00 0.01 0.01 0.00 0.00
O3 -1.15 -2.55 0.36 0.00 0.00 0.00 0.00 -0.02 -0.01 0.00
C4 -0.80 -0.28 0.99 0.00 0.00 0.00 0.00 0.02 0.01 0.00
C5 0.25 -0.20 -0.07 0.00 0.00 0.00 -0.02 0.01 0.03 0.00
C6 0.25 0.70 -1.05 0.00 0.00 0.00 0.01 -0.02 0.00 0.00
C7 1.30 0.74 -2.10 0.00 0.00 0.00 0.08 0.16 -0.01 0.00
O8 1.99 2.02 -2.13 0.00 0.00 0.00 -0.46 0.17 -0.59 0.00
N9 2.92 2.17 -1.10 0.00 0.00 0.00 -1.71 6.40 -4.36 0.00
O10 3.36 3.28 -1.03 0.00 0.00 0.00 0.11 1.03 -0.27 0.00
O11 3.17 1.28 -0.48 -0.02 0.08 -0.05 2.00 -7.67 5.21 0.46
H12 -3.02 -2.75 2.03 0.00 0.00 0.00 0.00 0.00 0.00 0.00
H13 -2.26 -1.50 3.05 0.00 0.00 0.00 -0.01 0.01 -0.01 0.00
H14 -3.40 -1.03 1.80 0.00 0.00 0.00 0.00 0.01 0.00 0.00
H15 -1.55 0.50 0.86 0.00 0.00 0.00 0.00 0.00 0.00 0.00
H16 -0.36 -0.10 1.97 0.00 0.00 0.00 -0.01 0.00 0.00 0.00
H17 1.04 -0.94 -0.03 0.00 0.00 0.00 0.01 -0.02 0.00 0.00
H18 -0.53 1.45 -1.11 0.00 0.00 0.00 0.00 0.01 0.00 0.00
H19 0.87 0.71 -3.10 0.00 0.00 0.00 0.00 -0.03 0.01 0.00
H20 2.02 -0.06 -1.99 0.00 0.00 0.00 -0.01 -0.04 0.00 0.00

Sum of the work: 0.46 eV. Energy above the relaxed shape: 0.41 eV

## C/C(=C\C=O)c1ccc(C(F)(F)F)cc1

atom x y z dx dy dz Fx Fy Fz work
C1 -1.27 -2.41 0.64 0.03 -0.04 -0.05 -3.02 0.30 4.18 0.16
C2 -1.40 -1.09 0.06 0.01 -0.05 0.06 -2.05 3.40 -4.01 0.22
C3 -2.53 -0.64 -0.72 -0.01 -0.04 -0.08 1.60 -1.18 2.95 0.10
C4 -3.86 -1.36 -0.71 -0.06 -0.05 0.03 3.79 5.48 -2.96 0.30
O5 -4.69 -0.86 -1.40 0.06 0.00 -0.06 -2.50 0.14 -0.60 0.06
C6 -0.21 -0.15 0.01 -0.01 0.03 -0.01 -0.43 -2.35 0.54 0.04
C7 -0.30 1.20 0.10 0.01 -0.01 0.03 -0.01 2.38 0.41 0.01
C8 0.86 2.06 0.19 0.04 0.05 0.11 -1.41 -3.81 -1.58 0.21
C9 2.07 1.44 -0.02 -0.01 0.01 -0.06 1.05 -1.21 1.43 0.05
C10 3.31 2.28 0.09 0.00 0.00 0.00 0.81 -1.68 0.06 0.00
F11 3.05 3.50 -0.22 -0.02 -0.04 0.09 -0.16 2.28 -1.05 0.09
F12 3.82 2.36 1.35 0.01 0.00 0.02 -0.01 -0.85 -0.81 0.01
F13 4.28 1.79 -0.77 0.00 0.00 -0.08 -0.68 0.56 1.22 0.05
C14 2.19 0.00 -0.04 -0.02 -0.05 -0.04 1.53 2.54 -0.44 0.07
C15 1.06 -0.74 -0.04 -0.01 0.01 -0.04 0.41 -0.59 0.37 0.01
H16 -2.30 -2.93 0.78 -0.04 -0.05 0.02 1.98 0.78 -0.47 0.06
H17 -0.60 -3.05 0.19 0.02 -0.03 0.04 1.42 -1.33 -1.19 -0.01
H18 -0.91 -2.24 1.72 -0.01 -0.01 0.03 -0.32 -0.52 -1.44 0.02
H19 -2.55 0.38 -1.19 -0.04 0.03 -0.03 0.13 -1.17 0.43 0.03
H20 -3.89 -2.24 -0.29 -0.01 0.05 -0.05 -0.78 -4.78 2.53 0.18
H21 -1.29 1.67 0.12 0.00 0.00 -0.01 0.36 -0.20 0.14 0.00
H22 0.71 3.07 0.08 -0.01 -0.02 -0.05 -0.07 2.23 0.33 0.03
H23 3.22 -0.41 -0.10 0.03 -0.01 -0.06 -1.02 0.16 0.09 0.02
H24 1.27 -1.79 -0.02 0.08 0.03 0.02 -0.64 -0.57 -0.13 0.04

Sum of the work: 1.72 eV. Energy above the relaxed shape: 1.71 eV

## C=CC/C=C/C=C\C#N

atom x y z dx dy dz Fx Fy Fz work
C1 1.99 0.49 3.03 -0.01 -0.04 -0.02 1.77 0.91 0.49 0.03
C2 1.34 0.86 1.93 0.00 0.00 -0.01 -0.18 0.06 -0.92 0.00
C3 -0.03 0.34 1.57 -0.01 -0.01 -0.02 0.05 0.71 0.41 0.01
C4 -0.03 -0.50 0.36 -0.04 -0.01 0.01 1.21 -0.60 0.26 0.02
C5 -0.58 -0.19 -0.79 0.05 0.01 0.00 -1.66 0.84 -1.58 0.04
C6 -0.54 -1.04 -2.00 0.01 0.00 -0.04 0.12 0.23 1.18 0.02
C7 -1.20 -0.81 -3.14 -0.03 -0.01 -0.01 0.03 0.57 -0.13 0.00
C8 -2.00 0.37 -3.32 -0.02 0.02 0.01 1.75 -2.78 0.29 0.04
N9 -2.64 1.29 -3.47 0.01 0.00 0.02 -1.69 2.48 -0.39 0.01
H10 1.57 -0.17 3.78 0.00 -0.04 -0.01 -0.13 -0.07 -0.10 0.00
H11 3.01 0.91 3.24 0.02 -0.01 -0.01 -1.23 -0.62 -0.19 0.01
H12 1.82 1.55 1.20 0.01 0.03 -0.01 -0.30 -0.46 0.58 0.01
H13 -0.38 -0.23 2.43 0.03 0.01 0.01 -0.24 -0.03 0.06 0.00
H14 -0.70 1.20 1.41 0.01 0.01 -0.02 -0.01 -0.20 0.13 0.00
H15 0.61 -1.38 0.40 -0.01 0.01 0.00 -0.09 -0.14 0.11 0.00
H16 -1.23 0.72 -0.86 0.00 0.02 0.00 0.67 -0.80 -0.02 0.01
H17 0.03 -1.96 -1.94 -0.03 -0.02 -0.05 0.17 -0.04 0.06 0.00
H18 -1.07 -1.48 -3.97 -0.01 -0.01 0.00 -0.24 -0.05 -0.24 0.00

Sum of the work: 0.21 eV. Energy above the relaxed shape: 0.20 eV

## COC(=O)[C@@H]1CC[C@@H]1c1ccc(OC)cc1

atom x y z dx dy dz Fx Fy Fz work
C1 -3.04 0.17 0.64 0.00 0.00 0.00 0.59 -0.41 -1.26 0.00
O2 -2.27 0.82 -0.47 0.05 -0.09 -0.13 -4.19 6.04 9.59 1.00
C3 -1.88 0.17 -1.38 0.00 0.00 0.00 2.82 -4.50 -6.48 0.00
O4 -2.13 -1.00 -1.52 0.00 0.00 0.00 0.03 -1.60 -0.75 0.00
C5 -0.99 0.99 -2.27 0.00 0.00 0.00 0.32 -0.15 -0.54 0.00
C6 -0.68 0.30 -3.61 0.00 0.00 0.00 0.04 0.05 -0.03 0.00
C7 0.61 -0.28 -2.99 0.00 0.00 0.00 -0.01 0.01 -0.02 0.00
C8 0.52 0.78 -1.87 0.00 0.00 0.00 -0.03 -0.01 0.01 0.00
C9 0.88 0.47 -0.45 0.00 0.00 0.00 -0.02 0.05 -0.04 0.00
C10 1.37 1.48 0.38 0.00 0.00 0.00 0.00 0.01 0.01 0.00
C11 1.67 1.24 1.71 0.00 0.00 0.00 -0.02 -0.02 0.01 0.00
C12 1.47 -0.03 2.25 0.00 0.00 0.00 0.01 0.01 0.00 0.00
O13 1.79 -0.17 3.56 0.00 0.00 0.00 0.00 0.00 0.01 0.00
C14 1.59 -1.45 4.14 0.00 0.00 0.00 0.00 0.01 0.00 0.00
C15 0.99 -1.05 1.44 0.00 0.00 0.00 0.00 0.00 0.03 0.00
C16 0.70 -0.79 0.10 0.00 0.00 0.00 -0.01 -0.05 -0.01 0.00
H17 -2.40 -0.59 1.09 0.00 0.00 0.00 -0.01 0.07 -0.08 0.00
H18 -3.91 -0.32 0.20 0.00 0.00 0.00 0.08 0.03 0.01 0.00
H19 -3.35 0.89 1.39 0.00 0.00 0.00 0.33 0.44 -0.42 0.00
H20 -1.34 2.02 -2.28 0.00 0.00 0.00 0.00 -0.01 -0.02 0.00
H21 -0.47 1.03 -4.38 0.00 0.00 0.00 0.02 0.00 -0.02 0.00
H22 -1.42 -0.41 -3.97 0.00 0.00 0.00 0.00 0.00 0.02 0.00
H23 1.51 -0.28 -3.59 0.00 0.00 0.00 0.01 0.01 0.00 0.00
H24 0.43 -1.28 -2.61 0.00 0.00 0.00 -0.02 -0.01 0.01 0.00
H25 1.05 1.68 -2.19 0.00 0.00 0.00 0.03 0.01 0.00 0.00
H26 1.53 2.47 -0.03 0.00 0.00 0.00 0.00 -0.01 -0.01 0.00
H27 2.05 2.02 2.35 0.00 0.00 0.00 0.01 0.00 0.00 0.00
H28 2.21 -2.20 3.64 0.00 0.00 0.00 0.00 0.00 0.00 0.00
H29 1.89 -1.36 5.18 0.00 0.00 0.00 0.00 0.00 0.00 0.00
H30 0.54 -1.75 4.08 0.00 0.00 0.00 0.00 -0.01 0.00 0.00
H31 0.83 -2.05 1.83 0.00 0.00 0.00 0.01 0.01 -0.01 0.00
H32 0.31 -1.60 -0.51 0.00 0.00 0.00 -0.01 0.02 -0.01 0.00

Sum of the work: 1.00 eV. Energy above the relaxed shape: 0.83 eV